**Calculated reaction enthalpies from bond strengths (gas phase, 298.15 K, bond dissociation enthalpies in kJ/mol, from a machine-learned potential, ±2 kJ/mol)**

CC(C)c1nc(C(F)(F)F)co1 + water, O → CC(C)c1nc(O)co1 + fluoroform, FC(F)F
Broken: C-C in CC(C)c1nc(C(F)(F)F)co1 482, O-H in water, O 496
Formed: C-O in CC(C)c1nc(O)co1 491, C-H in fluoroform, FC(F)F 446
ΔH = 978 - 937 = 41 kJ/mol

CC(=O)ON1CCC([N+](=O)[O-])C1 + chlorine, ClCl → hydrogen chloride, Cl + O=C(CCl)ON1CCC([N+](=O)[O-])C1
Broken: H-C in CC(=O)ON1CCC([N+](=O)[O-])C1 414, Cl-Cl in chlorine, ClCl 242
Formed: H-Cl in hydrogen chloride, Cl 431, C-Cl in O=C(CCl)ON1CCC([N+](=O)[O-])C1 319
ΔH = 656 - 750 = -94 kJ/mol